Computed positions (pm), relaxed molecules. Atoms in no particular order

atom x y z
C1 83.6 -173.3 -68.0
H2 64.4 -153.0 36.3
H3 241.9 -72.6 -328.5
C4 -270.9 54.4 231.0
H5 121.1 207.7 41.3
O6 -48.4 -81.8 248.0
C7 92.2 103.5 27.4
H8 -308.2 -18.6 160.1
O9 -44.2 159.0 310.1
C10 -55.6 94.1 54.3
H11 146.5 43.0 100.1
O12 -144.3 110.6 -24.5
O13 158.2 150.0 -195.5
S14 -94.9 52.7 228.4
H15 132.0 -211.7 -322.5
H16 -297.8 27.2 332.9
H17 -305.8 154.4 207.2
H18 72.5 -49.9 -364.4
H19 76.6 -276.6 -99.2
C20 124.8 64.6 -116.2
C21 114.6 -78.0 -156.8
C22 141.7 -105.6 -301.4

Bonds of each atom but hydrogen, with their lengths:
C1: H2 108.0, H19 108.1, C21 133.9
C4: H8 108.4, S14 176.0, H16 108.8, H17 108.6
O6: S14 143.7
C7: H5 109.0, C10 150.5, H11 109.1, C20 152.3
O9: S14 143.3
C10: C7 150.5, O12 119.8, S14 183.2
O12: C10 119.8
O13: C20 121.2
S14: C4 176.0, O6 143.7, O9 143.3, C10 183.2
C20: C7 152.3, O13 121.2, C21 148.6
C21: C1 133.9, C20 148.6, C22 149.7
C22: H3 108.9, H15 108.6, H18 108.9, C21 149.7

Double bonds: C1=C21, O6=S14, O9=S14, C10=O12, O13=C20

SMILES: C=C(C)C(=O)CC(=O)S(C)(=O)=O

Atoms in the order of the SMILES: C1, C21, C22, C20, O13, C7, C10, O12, S14, C4, O6, O9

---

atom x y z
H1 -171.4 73.8 153.0
H2 572.5 -44.1 -192.9
H3 435.3 -27.5 -306.1
C4 -171.3 -34.3 -24.3
H5 30.6 73.9 119.7
C6 468.9 -69.9 -211.8
O7 209.9 -95.8 -200.4
H8 456.1 -177.8 -214.9
O9 395.0 -14.1 -102.9
C10 -39.7 -37.3 -52.8
C11 -365.3 24.5 108.1
C12 62.3 23.7 29.0
H13 -503.9 142.0 217.2
C14 195.3 26.0 6.4
H15 -336.5 162.6 273.5
H16 -8.7 -88.3 -142.6
C17 -409.7 91.5 235.5
O18 -442.3 -29.6 31.8
N19 -229.2 26.7 85.8
C20 262.0 -35.1 -109.8
H21 -426.4 14.8 311.0
H22 260.6 75.7 76.5
H23 -244.1 -81.2 -88.7

Bonds of each atom but hydrogen, with their lengths:
C4: C10 134.7, N19 138.5, H23 107.9
C6: H2 108.4, H3 108.7, H8 108.7, O9 142.9
O7: C20 120.9
O9: C6 142.9, C20 134.8
C10: C4 134.7, C12 144.3, H16 107.8
C11: C17 150.6, O18 121.2, N19 137.9
C12: H5 108.4, C10 144.3, C14 134.9
C14: C12 134.9, C20 147.3, H22 107.9
C17: C11 150.6, H13 108.4, H15 108.9, H21 108.9
O18: C11 121.2
N19: H1 100.4, C4 138.5, C11 137.9
C20: O7 120.9, O9 134.8, C14 147.3

Double bonds: C4=C10, O7=C20, C11=O18, C12=C14

C14=C12 Z: C20 and C10 on the same side
C10=C4 Z: C12 and N19 on the same side

SMILES: COC(=O)/C=C\C=C/NC(C)=O

Atoms in the order of the SMILES: C6, O9, C20, O7, C14, C12, C10, C4, N19, C11, C17, O18